Distorted molecules: calculated positions (Å) and forces (kJ/mol/Å, ±0.9); atoms in the order of the SMILES, hydrogens last

**C=C[C@@H](S/C=C\O)c1ccc(F)cc1**

Energy above the relaxed shape: 256.7 kJ/mol

25
positions, forces
C -0.647 2.693 -1.130 -27.0 23.2 137.8
C -0.380 1.438 -1.244 56.0 -553.5 -104.2
C -0.331 0.362 -0.083 169.8 351.5 -30.9
S -1.722 -0.688 -0.134 128.8 -340.5 -41.6
C -2.979 0.325 0.105 -549.6 442.8 -19.9
C -3.650 0.538 1.308 260.3 -245.7 -45.4
O -3.267 -0.186 2.439 -222.1 236.3 -42.0
C 1.009 -0.394 -0.036 -667.0 49.5 -492.9
C 1.201 -1.228 -1.106 428.0 -269.9 4.9
C 2.398 -2.082 -1.069 -411.5 80.8 -586.4
C 3.185 -1.893 -0.049 483.9 -293.5 63.8
F 4.375 -2.598 -0.010 -36.6 9.4 -35.6
C 2.977 -1.162 1.005 -314.8 311.8 304.6
C 1.727 -0.419 1.007 613.5 23.9 647.2
H -0.765 3.323 -1.916 -14.7 153.2 -222.7
H -0.853 3.101 -0.187 -5.7 51.3 124.3
H -0.293 0.838 -2.222 0.4 153.7 104.3
H -0.408 0.978 0.805 0.8 -5.6 53.6
H -3.528 0.898 -0.802 155.2 -120.4 193.0
H -4.483 1.175 1.482 -43.5 28.4 -10.2
H -2.526 -0.669 2.160 173.0 -131.0 -49.8
H 0.641 -1.271 -1.985 -109.0 14.3 -89.7
H 2.718 -2.646 -2.043 -65.3 83.7 224.5
H 3.624 -1.168 1.860 19.8 6.0 3.7
H 1.569 0.221 1.908 -22.7 -59.7 -90.5

**N=C(CF)OC[N+](=O)[O-]**

Energy above the relaxed shape: 126.4 kJ/mol

14
positions, forces
N 0.388 -0.506 1.370 1028.2 -117.6 1079.7
C -0.385 -0.446 0.583 -1332.1 74.6 -1337.8
C -1.580 -1.417 0.150 143.0 61.3 86.2
F -1.555 -2.445 1.062 -16.6 -36.1 13.1
O -0.567 0.612 -0.390 113.0 -40.7 140.5
C 0.473 1.521 -0.308 -41.3 5.5 -31.0
N 1.714 0.989 -0.992 2.5 10.6 0.3
O 2.676 1.735 -0.936 6.5 -1.9 -2.9
O 1.664 -0.091 -1.541 4.8 -5.0 -0.5
H 0.272 -1.357 1.910 40.3 6.0 33.6
H -1.417 -1.821 -0.848 18.6 13.6 7.5
H -2.550 -0.927 0.192 18.0 17.3 9.4
H 0.192 2.411 -0.857 9.6 6.8 2.6
H 0.778 1.735 0.711 5.5 5.7 -0.8

**Cc1ccc(P(=O)(O)O)cc1**

Energy above the relaxed shape: 138.2 kJ/mol

20
positions, forces
C -0.113 -0.005 -3.433 450.2 261.8 296.0
C -0.045 0.048 -1.912 36.7 163.3 -16.7
C 0.481 1.211 -1.187 -60.1 -221.2 -479.1
C 0.632 1.220 0.091 -212.1 -238.5 613.2
C 0.018 0.108 0.859 82.6 -34.0 58.1
P 0.084 0.125 2.760 133.8 340.4 -244.3
O 0.794 1.386 3.218 -128.9 -272.0 -41.5
O -1.452 -0.010 3.104 23.6 -38.7 91.8
O 0.729 -1.241 3.251 -277.0 -16.1 -16.7
C -0.503 -1.014 0.174 27.7 109.9 221.5
C -0.539 -1.001 -1.206 27.9 -3.8 60.7
H -0.024 1.010 -3.743 -22.0 72.7 -66.7
H 0.781 -0.484 -3.787 9.4 -55.5 -37.5
H -0.956 -0.406 -3.711 -412.4 -221.5 -175.4
H 0.851 2.042 -1.696 34.6 105.3 -126.0
H 0.922 2.043 0.700 59.3 56.9 4.7
H -1.565 -0.036 4.071 -17.7 3.5 -45.6
H 1.632 -1.117 3.347 267.4 20.9 37.8
H -0.902 -1.857 0.767 20.6 50.5 -50.7
H -0.932 -1.855 -1.675 -43.3 -84.0 -83.5